**Conformers of C[C@@H](N)CCC1CC1 (calculated, gas phase, atoms numbered as in the SMILES, hydrogens last, machine-learned potential, ±0.004 eV)**

conformer: shape | ΔE (eV)
- 1: C1-C2-N3-H13 -56°; C1-C2-C4-C5 178°; C2-C4-C5-C6 -175°; C4-C5-C6-C7 -155° | 0.000
- 2: C1-C2-N3-H13 -57°; C1-C2-C4-C5 -179°; C2-C4-C5-C6 -60°; C4-C5-C6-C7 -149° | 0.013
- 3: C1-C2-N3-H13 -56°; C1-C2-C4-C5 177°; C2-C4-C5-C6 -62°; C4-C5-C6-C7 94° | 0.017
- 4: C1-C2-N3-H13 60°; C1-C2-C4-C5 176°; C2-C4-C5-C6 -62°; C4-C5-C6-C7 -148° | 0.021
- 5: C1-C2-N3-H13 179°; C1-C2-C4-C5 60°; C2-C4-C5-C6 59°; C4-C5-C6-C7 149° | 0.041